## Conformers of C#C[C@@H]1CNC[C@@H]2CCC[C@]21C(N)=O (calculated, gas phase, atoms numbered as in the SMILES, hydrogens last, from a machine-learned potential, ±0.4 kJ/mol)

| conformer | shape | energy above the lowest (kJ/mol) |
| --- | --- | --- |
| 1 | C10-C11-C12-N13 72°; C11-C12-N13-H29 16°; C2 on C3 equatorial; C8 on C7 equatorial; C10 on C11 equatorial; C12 on C11 axial | 0.00 |
| 2 | C10-C11-C12-N13 -172°; C11-C12-N13-H29 -12°; hydrogen bond N13-H···N5 1.96 Å | 15.51 |
| 3 | C10-C11-C12-N13 82°; C11-C12-N13-H29 -179° | 19.87 |
| 4 | C10-C11-C12-N13 89°; C11-C12-N13-H29 16° | 24.34 |